Calculated bond dissociation enthalpies (gas phase, 298.15 K, ±0.02 eV)

**CC(=O)Nc1cocc1O**

| bond | radicals formed | bond dissociation enthalpy (eV) |
| --- | --- | --- |
| C-C | [CH3] (methyl radical) + O=[C]Nc1cocc1O | 3.973 |
| C-N | C[C]=O (acetyl radical) + [NH]c1cocc1O | 3.526 |
| C-N | CC([NH])=O + Oc1[c]coc1 | 5.158 |
| C-O | CC(=O)Nc1[c]coc1 + [OH] (hydroxyl radical) | 5.034 |
| C-H | [CH2]C(=O)Nc1cocc1O + [H] (hydrogen atom) | 4.235 |
| N-H | CC(=O)[N]c1cocc1O + [H] (hydrogen atom) | 3.960 |
| C-H | CC(=O)Nc1[c]occ1O + [H] (hydrogen atom) | 5.173 |
| C-H | CC(=O)Nc1co[c]c1O + [H] (hydrogen atom) | 5.244 |
| O-H | CC(=O)Nc1cocc1[O] + [H] (hydrogen atom) | 3.438 |

**CC(=O)Nc1cocc1S**

| bond | radicals formed | bond dissociation enthalpy (eV) |
| --- | --- | --- |
| C-C | [CH3] (methyl radical) + O=[C]Nc1cocc1S | 3.901 |
| C-N | C[C]=O (acetyl radical) + [NH]c1cocc1S | 3.603 |
| C-N | CC([NH])=O + Sc1[c]coc1 | 5.157 |
| C-S | CC(=O)Nc1[c]coc1 + [SH] (sulfanyl radical) | 4.190 |
| C-H | [CH2]C(=O)Nc1cocc1S + [H] (hydrogen atom) | 4.242 |
| N-H | CC(=O)[N]c1cocc1S + [H] (hydrogen atom) | 4.099 |
| C-H | CC(=O)Nc1[c]occ1S + [H] (hydrogen atom) | 5.282 |
| C-H | CC(=O)Nc1co[c]c1S + [H] (hydrogen atom) | 5.223 |
| S-H | CC(=O)Nc1cocc1[S] + [H] (hydrogen atom) | 3.286 |

**CC(=O)Nc1cocc1[N+](=O)[O-]**

| bond | radicals formed | bond dissociation enthalpy (eV) |
| --- | --- | --- |
| C-C | [CH3] (methyl radical) + O=[C]Nc1cocc1[N+](=O)[O-] | 3.947 |
| C-N | C[C]=O (acetyl radical) + [NH]c1cocc1[N+](=O)[O-] | 3.750 |
| C-N | CC([NH])=O + O=[N+]([O-])c1[c]coc1 | 5.262 |
| C-H | [CH2]C(=O)Nc1cocc1[N+](=O)[O-] + [H] (hydrogen atom) | 4.246 |
| N-H | CC(=O)[N]c1cocc1[N+](=O)[O-] + [H] (hydrogen atom) | 4.462 |
| C-H | CC(=O)Nc1[c]occ1[N+](=O)[O-] + [H] (hydrogen atom) | 5.303 |
| C-H | CC(=O)Nc1co[c]c1[N+](=O)[O-] + [H] (hydrogen atom) | 5.287 |
| C-N | CC(=O)Nc1[c]coc1 + O=[N+][O-] | 3.499 |